Computed proton affinities of C=Cc1cncc(C(=O)OC)c1 (isolated molecules, 298.15 K, ±2 kJ/mol)

ion formed                atom  proton affinity (kJ/mol)
C=Cc1c[nH+]cc(C(=O)OC)c1  N     932.0
C=Cc1cncc(C(=[OH+])OC)c1  O     828.3
C=Cc1cncc(C(=O)[OH+]C)c1  O     737.5